**Calculated bonds broken and formed (isolated molecules, 298.15 K, bond dissociation enthalpies in kJ/mol, from a machine-learned potential, ±2 kJ/mol)**

O=C(OCS)OCB(O)O + methane, C → methanethiol, CS + COC(=O)OCB(O)O; broken S-C in O=C(OCS)OCB(O)O 314, C-H in methane, C 438; formed S-C in methanethiol, CS 311, C-H in COC(=O)OCB(O)O 418; ΔH 752 - 729 = 23 kJ/mol

O=C(OCS)OCCl + methane, C → CCS + O=C(O)OCCl; broken C-O in O=C(OCS)OCCl 355, C-H in methane, C 438; formed C-C in CCS 350, O-H in O=C(O)OCCl 466; ΔH 793 - 816 = -23 kJ/mol